Conformers (calculated, isolated molecules, atoms numbered as in the SMILES, hydrogens last, machine-learned potential, ±0.004 eV)

C=C(C)/C=C/[C@@H]1C[C@H]1c1ccc(OC)cc1

| conformer | shape | energy above the lowest (eV) |
| --- | --- | --- |
| 1 | C1-C2-C4-C5 180°; C4-C5-C6-C7 -19°; C7-C8-C9-C10 -148°; C11-C12-O13-C14 179° | 0.000 |
| 2 | C1-C2-C4-C5 179°; C4-C5-C6-C7 -23°; C7-C8-C9-C10 -152°; C11-C12-O13-C14 178° | 0.002 |
| 3 | C1-C2-C4-C5 -180°; C4-C5-C6-C7 93°; C7-C8-C9-C10 34°; C11-C12-O13-C14 1° | 0.023 |
| 4 | C1-C2-C4-C5 180°; C4-C5-C6-C7 88°; C7-C8-C9-C10 -44°; C11-C12-O13-C14 -1° | 0.036 |
| 5 | C1-C2-C4-C5 180°; C4-C5-C6-C7 -20°; C7-C8-C9-C10 -67°; C11-C12-O13-C14 179° | 0.039 |

C=C(C)/C=C\[C@@H]1C[C@H]1c1ccc(OC)cc1

| conformer | shape | energy above the lowest (eV) |
| --- | --- | --- |
| 1 | C1-C2-C4-C5 -40°; C4-C5-C6-C7 -170°; C7-C8-C9-C10 -154°; C11-C12-O13-C14 0° | 0.000 |
| 2 | C1-C2-C4-C5 179°; C4-C5-C6-C7 -180°; C7-C8-C9-C10 -157°; C11-C12-O13-C14 -2° | 0.016 |
| 3 | C1-C2-C4-C5 179°; C4-C5-C6-C7 -152°; C7-C8-C9-C10 140°; C11-C12-O13-C14 -180° | 0.029 |
| 4 | C1-C2-C4-C5 -42°; C4-C5-C6-C7 -161°; C7-C8-C9-C10 -18°; C11-C12-O13-C14 179° | 0.036 |
| 5 | C1-C2-C4-C5 45°; C4-C5-C6-C7 -137°; C7-C8-C9-C10 136°; C11-C12-O13-C14 -180° | 0.048 |

Nc1ccnc(N(C[N+](=O)[O-])c2cccnc2)n1

| conformer | shape | energy above the lowest (eV) |
| --- | --- | --- |
| 1 | H19-N1-C2-C3 -169°; N5-C6-N7-C8 5°; C6-N7-C8-N9 77°; N7-C8-N9-O10 -178°; C6-N7-C12-C13 -60° | 0.000 |
| 2 | H19-N1-C2-C3 166°; N5-C6-N7-C8 -177°; C6-N7-C8-N9 74°; N7-C8-N9-O10 7°; C6-N7-C12-C13 -56° | 0.003 |
| 3 | H19-N1-C2-C3 169°; N5-C6-N7-C8 6°; C6-N7-C8-N9 73°; N7-C8-N9-O10 -171°; C6-N7-C12-C13 -116° | 0.008 |
| 4 | H19-N1-C2-C3 -21°; N5-C6-N7-C8 6°; C6-N7-C8-N9 72°; N7-C8-N9-O10 -172°; C6-N7-C12-C13 59° | 0.025 |
| 5 | H19-N1-C2-C3 165°; N5-C6-N7-C8 -179°; C6-N7-C8-N9 74°; N7-C8-N9-O10 9°; C6-N7-C12-C13 124° | 0.033 |

C=COC/C=C/O

| conformer | shape | energy above the lowest (eV) |
| --- | --- | --- |
| 1 | C1-C2-O3-C4 1°; C2-O3-C4-C5 178°; O3-C4-C5-C6 116°; C5-C6-O7-H15 1° | 0.000 |
| 2 | C1-C2-O3-C4 0°; C2-O3-C4-C5 78°; O3-C4-C5-C6 111°; C5-C6-O7-H15 1° | 0.038 |
| 3 | C1-C2-O3-C4 2°; C2-O3-C4-C5 78°; O3-C4-C5-C6 -127°; C5-C6-O7-H15 -1° | 0.048 |
| 4 | C1-C2-O3-C4 0°; C2-O3-C4-C5 -180°; O3-C4-C5-C6 1°; C5-C6-O7-H15 0° | 0.053 |
| 5 | C1-C2-O3-C4 1°; C2-O3-C4-C5 178°; O3-C4-C5-C6 116°; C5-C6-O7-H15 179° | 0.054 |

N#C[C@@H](N)C(=O)NCS

| conformer | shape | energy above the lowest (eV) |
| --- | --- | --- |
| 1 | C2-C3-N4-H11 -74°; C2-C3-C5-O6 42°; C3-C5-N7-C8 -171°; C5-N7-C8-S9 75°; N7-C8-S9-H16 -71° | 0.000 |
| 2 | C2-C3-N4-H11 -73°; C2-C3-C5-O6 31°; C3-C5-N7-C8 176°; C5-N7-C8-S9 -75°; N7-C8-S9-H16 70° | 0.003 |
| 3 | C2-C3-N4-H11 58°; C2-C3-C5-O6 -166°; C3-C5-N7-C8 173°; C5-N7-C8-S9 -76°; N7-C8-S9-H16 72° | 0.029 |
| 4 | C2-C3-N4-H11 -161°; C2-C3-C5-O6 86°; C3-C5-N7-C8 -176°; C5-N7-C8-S9 75°; N7-C8-S9-H16 -71° | 0.036 |
| 5 | C2-C3-N4-H11 -158°; C2-C3-C5-O6 74°; C3-C5-N7-C8 173°; C5-N7-C8-S9 -76°; N7-C8-S9-H16 70° | 0.049 |

C[Si](C)(C#Cc1[nH]nnc1[N+](=O)[O-])C/N=N/[C@@H]1CCCNC1

| conformer | shape | energy above the lowest (eV) |
| --- | --- | --- |
| 1 | N9-C10-N11-O12 1°; C1-Si2-C14-N15 -75°; Si2-C14-N15-N16 -116°; N15-N16-C17-C18 34°; N16 on C17 equatorial; hydrogen bond N7-H···N21 1.88 Å | 0.000 |
| 2 | N9-C10-N11-O12 180°; C1-Si2-C14-N15 168°; Si2-C14-N15-N16 -114°; N15-N16-C17-C18 21°; hydrogen bond N7-H···N21 1.79 Å | 0.013 |
| 3 | N9-C10-N11-O12 180°; C1-Si2-C14-N15 176°; Si2-C14-N15-N16 -109°; N15-N16-C17-C18 -117°; N16 on C17 axial | 0.172 |
| 4 | N9-C10-N11-O12 0°; C1-Si2-C14-N15 -60°; Si2-C14-N15-N16 -102°; N15-N16-C17-C18 -103°; N16 on C17 axial | 0.262 |